## Calculated conformers (isolated molecules, atoms numbered as in the SMILES, hydrogens last, machine-learned potential, ±0.1 kcal/mol)

### COCCc1cccc(Br)c1

| conformer | shape | energy above the lowest (kcal/mol) |
| --- | --- | --- |
| 1 | C1-O2-C3-C4 -180°; O2-C3-C4-C5 -180°; C3-C4-C5-C6 89° | 0.00 |
| 2 | C1-O2-C3-C4 178°; O2-C3-C4-C5 -67°; C3-C4-C5-C6 81° | 0.02 |
| 3 | C1-O2-C3-C4 177°; O2-C3-C4-C5 -68°; C3-C4-C5-C6 -100° | 0.04 |

### NS(=O)(=O)c1ccc(/C=C\c2ccccc2)c(B(O)O)c1

| conformer | shape | energy above the lowest (kcal/mol) |
| --- | --- | --- |
| 1 | H22-N1-S2-O3 -179°; N1-S2-C5-C6 97°; C7-C8-C9-C10 -61°; C9-C10-C11-C12 -32°; C8-C17-B18-O19 -14° | 0.00 |
| 2 | H22-N1-S2-O3 1°; N1-S2-C5-C6 105°; C7-C8-C9-C10 -118°; C9-C10-C11-C12 31°; C8-C17-B18-O19 -171° | 0.21 |
| 3 | H22-N1-S2-O3 -180°; N1-S2-C5-C6 92°; C7-C8-C9-C10 132°; C9-C10-C11-C12 -42°; C8-C17-B18-O19 -46° | 2.25 |
| 4 | H22-N1-S2-O3 47°; N1-S2-C5-C6 83°; C7-C8-C9-C10 54°; C9-C10-C11-C12 33°; C8-C17-B18-O19 -155° | 2.84 |

### N#Cc1ccc(-c2cccc(/C=C/C=O)c2)cc1

| conformer | shape | energy above the lowest (kcal/mol) |
| --- | --- | --- |
| 1 | C5-C6-C7-C8 141°; C10-C11-C12-C13 1°; C12-C13-C14-O15 179° | 0.00 |
| 2 | C5-C6-C7-C8 142°; C10-C11-C12-C13 -175°; C12-C13-C14-O15 -179° | 0.00 |
| 3 | C5-C6-C7-C8 141°; C10-C11-C12-C13 4°; C12-C13-C14-O15 2° | 1.89 |
| 4 | C5-C6-C7-C8 140°; C10-C11-C12-C13 176°; C12-C13-C14-O15 -1° | 1.89 |

### CN(C)COc1cccs1

| conformer | shape | energy above the lowest (kcal/mol) |
| --- | --- | --- |
| 1 | C1-N2-C4-O5 65°; N2-C4-O5-C6 -180°; C4-O5-C6-C7 0° | 0.00 |
| 2 | C1-N2-C4-O5 65°; N2-C4-O5-C6 180°; C4-O5-C6-C7 -179° | 0.81 |
| 3 | C1-N2-C4-O5 65°; N2-C4-O5-C6 179°; C4-O5-C6-C7 105° | 1.13 |
| 4 | C1-N2-C4-O5 -165°; N2-C4-O5-C6 71°; C4-O5-C6-C7 146° | 1.40 |
| 5 | C1-N2-C4-O5 61°; N2-C4-O5-C6 104°; C4-O5-C6-C7 -7° | 1.69 |

### CC(=O)N[C@@H](CO)/C(=C/c1c[nH]nn1)N1CC1

| conformer | shape | energy above the lowest (kcal/mol) |
| --- | --- | --- |
| 1 | C1-C2-N4-C5 173°; C2-N4-C5-C6 166°; N4-C5-C6-O7 54°; C5-C6-O7-H25 63°; N4-C5-C8-C9 -38° | 0.00 |
| 2 | C1-C2-N4-C5 171°; C2-N4-C5-C6 60°; N4-C5-C6-O7 -88°; C5-C6-O7-H25 53°; N4-C5-C8-C9 -39°; hydrogen bond O7-H···O3 1.82 Å | 2.87 |
| 3 | C1-C2-N4-C5 174°; C2-N4-C5-C6 62°; N4-C5-C6-O7 -93°; C5-C6-O7-H25 54°; N4-C5-C8-C9 132°; hydrogen bond O7-H···O3 1.86 Å | 3.37 |
| 4 | C1-C2-N4-C5 -177°; C2-N4-C5-C6 86°; N4-C5-C6-O7 -51°; C5-C6-O7-H25 -30°; N4-C5-C8-C9 0°; hydrogen bond O7-H···O3 2.12 Å | 3.41 |
| 5 | C1-C2-N4-C5 -17°; C2-N4-C5-C6 166°; N4-C5-C6-O7 55°; C5-C6-O7-H25 59°; N4-C5-C8-C9 133° | 4.59 |

### CC(=O)N[C@@H](CO)/C(=C\c1c[nH]nn1)N1CC1

| conformer | shape | energy above the lowest (kcal/mol) |
| --- | --- | --- |
| 1 | C1-C2-N4-C5 173°; C2-N4-C5-C6 63°; N4-C5-C6-O7 -92°; C5-C6-O7-H25 53°; N4-C5-C8-C9 153°; hydrogen bond O7-H···O3 1.83 Å | 0.00 |
| 2 | C1-C2-N4-C5 -177°; C2-N4-C5-C6 84°; N4-C5-C6-O7 -55°; C5-C6-O7-H25 -19°; N4-C5-C8-C9 -64°; hydrogen bond N4-H···N14 1.99 Å; hydrogen bond O7-H···O3 2.02 Å | 3.26 |
| 3 | C1-C2-N4-C5 171°; C2-N4-C5-C6 134°; N4-C5-C6-O7 -59°; C5-C6-O7-H25 48°; N4-C5-C8-C9 -61°; hydrogen bond N4-H···N14 2.00 Å | 4.33 |